Electron affinities of radicals (calculated, gas phase, 298.15 K, ±2 kJ/mol)

radical	anion	electron affinity (kJ/mol)
Cc1nncc(C[O])n1	Cc1nncc(C[O-])n1	257.5